## Bond strengths, computed (gas phase, 298.15 K, some bonds left out, machine-learned potential, ±1.8 kJ/mol)

### COOCCCl

bond  radicals formed   bond dissociation enthalpy (kJ/mol)
C-H   COOC[CH]Cl + [H]  409.7
C-Cl  [CH2]COOC + [Cl]  357.2
C-O   [CH3] + [O]OCCCl  284.8
C-O   CO[O] + [CH2]CCl  284.8
O-O   C[O] + [O]CCCl    161.5

### COOCCN

bond  radicals formed    bond dissociation enthalpy (kJ/mol)
N-H   COOCC[NH] + [H]    420.5
C-H   COOC[CH]N + [H]    384.2
C-N   [CH2]COOC + [NH2]  365.6
C-O   CO[O] + [CH2]CN    292.4
C-O   [CH3] + NCCO[O]    279.1
O-O   C[O] + NCC[O]      160.7

### COOCCO

bond  radicals formed   bond dissociation enthalpy (kJ/mol)
O-H   COOCC[O] + [H]    447.0
C-O   [CH2]COOC + [OH]  402.9
C-H   COOC[CH]O + [H]   396.3
C-O   CO[O] + [CH2]CO   293.6
C-O   [CH3] + [O]OCCO   281.4
O-O   C[O] + [O]CCO     161.9

### COOCF

bond  radicals formed  bond dissociation enthalpy (kJ/mol)
C-O   CO[O] + [CH2]F   321.5
C-O   [CH3] + [O]OCF   302.7
O-O   C[O] + [O]CF     153.0

### COOCN

bond  radicals formed  bond dissociation enthalpy (kJ/mol)
N-H   COOC[NH] + [H]   432.6
C-O   CO[O] + [CH2]N   284.4
C-O   [CH3] + NCO[O]   278.2
O-O   C[O] + NC[O]     163.3

### COOCN(C)C

bond  radicals formed      bond dissociation enthalpy (kJ/mol)
C-H   [CH2]N(C)COOC + [H]  387.7
C-N   C[N]COOC + [CH3]     336.2
C-O   [CH3] + CN(C)CO[O]   276.4
C-O   CO[O] + [CH2]N(C)C   271.4
O-O   C[O] + CN(C)C[O]     159.8